Calculated molecules in contact (isolated molecules, best geometry found, against the relaxed molecules far apart, ±0.4 kJ/mol)

{"pair": "OCC[C@@H]1CN1 with ethane, CC", "interaction_energy_kj_per_mol": -9, "closest_contact": "H···H 2.55 Å"}
{"pair": "acetamide, CC(N)=O with carbon disulfide, S=C=S", "interaction_energy_kj_per_mol": -12, "closest_contact": "H···C 3.15 Å"}
{"pair": "dimethyl ether, COC with cyclopentadiene, C1=CCC=C1", "interaction_energy_kj_per_mol": -13, "closest_contact": "O···H 2.41 Å"}
{"pair": "ClC1=NOCC1 with acetylene, C#C", "interaction_energy_kj_per_mol": -16, "closest_contact": "O···H 2.36 Å"}
{"pair": "C[C@@H]1COC1=O with hydrogen sulfide, S", "interaction_energy_kj_per_mol": -17, "closest_contact": "O···H 2.56 Å"}
{"pair": "C#CC1C=C1 with dimethyl ether, COC", "interaction_energy_kj_per_mol": -18, "closest_contact": "H···O 2.32 Å"}
{"pair": "chlorobenzene, Clc1ccccc1 with chlorobenzene, Clc1ccccc1", "interaction_energy_kj_per_mol": -20, "closest_contact": "H···C 3.39 Å"}
{"pair": "O=[N+]([O-])[C@@H]1CS1 with methanol, CO", "interaction_energy_kj_per_mol": -23, "closest_contact": "O···H 2.51 Å"}
{"pair": "Cc1ccc[nH]1 with ammonia, N", "interaction_energy_kj_per_mol": -27, "closest_contact": "H···N 2.06 Å"}
{"pair": "CO[SiH2]C(C)C with acetamide, CC(N)=O", "interaction_energy_kj_per_mol": -28, "closest_contact": "O···H 1.97 Å"}
{"pair": "trimethylamine, CN(C)C with chloroform, ClC(Cl)Cl", "interaction_energy_kj_per_mol": -28, "closest_contact": "N···H 2.09 Å"}
{"pair": "uracil, O=c1cc[nH]c(=O)[nH]1 with uracil, O=c1cc[nH]c(=O)[nH]1", "interaction_energy_kj_per_mol": -79, "closest_contact": "O···H 1.76 Å"}

23
OCC[C@@H]1CN1 and CC, interaction energy -9 kJ/mol
O 0.7650 -1.8784 1.3475
C -0.3633 -2.3190 0.6210
C -1.0993 -1.1797 -0.0702
C -0.3244 -0.5010 -1.1722
C 0.5708 -1.2227 -2.1012
N 1.1399 -0.4124 -1.0090
H 1.2893 -1.3612 0.7195
H -1.0329 -2.7907 1.3383
H -0.0831 -3.0877 -0.1084
H -2.0341 -1.5618 -0.4892
H -1.3617 -0.4362 0.6854
H -0.8019 0.3805 -1.5823
H 0.6642 -0.8477 -3.1103
H 0.7211 -2.2860 -1.9894
H 1.4860 0.4698 -1.3635
C 0.4643 2.0718 1.6023
C -0.3465 2.6838 0.4687
H 0.6903 1.0238 1.4127
H 1.4082 2.5981 1.7368
H -0.0792 2.1248 2.5445
H -0.5771 3.7300 0.6652
H -1.2920 2.1599 0.3297
H 0.1966 2.6420 -0.4759

12
CC(N)=O and S=C=S, interaction energy -12 kJ/mol
C 1.3916 0.1637 0.3541
C 0.5849 -0.9890 -0.1915
N -0.1164 -0.7314 -1.3314
O 0.5703 -2.0803 0.3428
H 0.9606 0.4610 1.3085
H 2.4050 -0.1820 0.5387
H 1.4139 1.0239 -0.3108
H -0.2487 0.2091 -1.6499
H -0.7589 -1.4374 -1.6435
S -2.2565 -0.0850 1.7284
C -2.0727 1.1870 0.8644
S -1.8729 2.4603 -0.0097

20
COC and C1=CCC=C1, interaction energy -13 kJ/mol
C -0.4849 -1.3603 -0.9719
O -0.0045 -1.8861 0.2453
C -0.4217 -3.2180 0.4228
H -0.1332 -0.3356 -1.0500
H -0.1104 -1.9384 -1.8226
H -1.5792 -1.3698 -0.9964
H -0.0224 -3.5632 1.3720
H -0.0460 -3.8594 -0.3804
H -1.5139 -3.2897 0.4439
C 1.1707 2.2758 -0.7265
C 1.5220 1.5392 0.3456
C 0.3235 1.3268 1.2187
C -0.7616 2.0550 0.4854
C -0.2551 2.5996 -0.6383
H 1.8223 2.5817 -1.5304
H 2.5016 1.1438 0.5614
H 0.4746 1.7313 2.2236
H 0.0998 0.2615 1.3352
H -1.7824 2.1221 0.8272
H -0.7992 3.1836 -1.3646